## Bond strengths (calculated, isolated molecules, 298.15 K, machine-learned potential, ±0.03 eV)

### NC(=O)CNC(=O)c1cccc(C(F)(F)F)c1

bond: radicals formed; bond dissociation enthalpy (eV)
C-N: amino radical, [NH2] + O=[C]CNC(=O)c1cccc(C(F)(F)F)c1; 4.414
C-C: N[C]=O + [CH2]NC(=O)c1cccc(C(F)(F)F)c1; 3.546
C-N: [CH2]C(N)=O + [NH]C(=O)c1cccc(C(F)(F)F)c1; 4.028
C-N: [NH]CC(N)=O + O=[C]c1cccc(C(F)(F)F)c1; 4.172
C-C: NC(=O)CN[C]=O + FC(F)(F)c1c[c]ccc1; 4.426
C-C: NC(=O)CNC(=O)c1c[c]ccc1 + F[C](F)F; 4.762
C-F: NC(=O)CNC(=O)c1cccc([C](F)F)c1 + fluorine atom, [F]; 5.160
N-H: [NH]C(=O)CNC(=O)c1cccc(C(F)(F)F)c1 + hydrogen atom, [H]; 4.924
C-H: NC(=O)[CH]NC(=O)c1cccc(C(F)(F)F)c1 + hydrogen atom, [H]; 3.662
N-H: NC(=O)C[N]C(=O)c1cccc(C(F)(F)F)c1 + hydrogen atom, [H]; 4.651
C-H: NC(=O)CNC(=O)c1[c]ccc(C(F)(F)F)c1 + hydrogen atom, [H]; 4.835
C-H: NC(=O)CNC(=O)c1c[c]cc(C(F)(F)F)c1 + hydrogen atom, [H]; 4.907
C-H: NC(=O)CNC(=O)c1cc[c]c(C(F)(F)F)c1 + hydrogen atom, [H]; 4.949
C-H: NC(=O)CNC(=O)c1[c]c(C(F)(F)F)ccc1 + hydrogen atom, [H]; 4.869

### NC(=O)CNC(=O)c1cccc(CO)c1

C-N: amino radical, [NH2] + O=[C]CNC(=O)c1cccc(CO)c1; 4.399
C-C: N[C]=O + [CH2]NC(=O)c1cccc(CO)c1; 3.558
C-N: [CH2]C(N)=O + [NH]C(=O)c1cccc(CO)c1; 4.030
C-N: [NH]CC(N)=O + O=[C]c1cccc(CO)c1; 4.161
C-C: NC(=O)CN[C]=O + OCc1c[c]ccc1; 4.444
C-C: NC(=O)CNC(=O)c1c[c]ccc1 + [CH2]O; 4.316
C-O: [CH2]c1cccc(C(=O)NCC(N)=O)c1 + hydroxyl radical, [OH]; 3.538
N-H: [NH]C(=O)CNC(=O)c1cccc(CO)c1 + hydrogen atom, [H]; 4.927
C-H: NC(=O)[CH]NC(=O)c1cccc(CO)c1 + hydrogen atom, [H]; 3.662
N-H: NC(=O)C[N]C(=O)c1cccc(CO)c1 + hydrogen atom, [H]; 4.646
C-H: NC(=O)CNC(=O)c1[c]ccc(CO)c1 + hydrogen atom, [H]; 4.822
C-H: NC(=O)CNC(=O)c1c[c]cc(CO)c1 + hydrogen atom, [H]; 4.899
C-H: NC(=O)CNC(=O)c1cc[c]c(CO)c1 + hydrogen atom, [H]; 4.895
C-H: NC(=O)CNC(=O)c1cccc([CH]O)c1 + hydrogen atom, [H]; 3.591
O-H: NC(=O)CNC(=O)c1cccc(C[O])c1 + hydrogen atom, [H]; 4.552
C-H: NC(=O)CNC(=O)c1[c]c(CO)ccc1 + hydrogen atom, [H]; 4.837

### NC(=O)CNC(=O)c1cccc(Cl)c1

C-N: amino radical, [NH2] + O=[C]CNC(=O)c1cccc(Cl)c1; 4.396
C-C: N[C]=O + [CH2]NC(=O)c1cccc(Cl)c1; 3.553
C-N: [CH2]C(N)=O + [NH]C(=O)c1cccc(Cl)c1; 4.027
C-N: [NH]CC(N)=O + O=[C]c1cccc(Cl)c1; 4.164
C-C: NC(=O)CN[C]=O + Clc1c[c]ccc1; 4.418
C-Cl: NC(=O)CNC(=O)c1c[c]ccc1 + chlorine atom, [Cl]; 4.184
N-H: [NH]C(=O)CNC(=O)c1cccc(Cl)c1 + hydrogen atom, [H]; 4.921
C-H: NC(=O)[CH]NC(=O)c1cccc(Cl)c1 + hydrogen atom, [H]; 3.657
N-H: NC(=O)C[N]C(=O)c1cccc(Cl)c1 + hydrogen atom, [H]; 4.644
C-H: NC(=O)CNC(=O)c1[c]ccc(Cl)c1 + hydrogen atom, [H]; 4.842
C-H: NC(=O)CNC(=O)c1c[c]cc(Cl)c1 + hydrogen atom, [H]; 4.909
C-H: NC(=O)CNC(=O)c1cc[c]c(Cl)c1 + hydrogen atom, [H]; 4.977
C-H: NC(=O)CNC(=O)c1[c]c(Cl)ccc1 + hydrogen atom, [H]; 4.886

### NC(=O)CNC(=O)c1cccc(S)c1

C-N: amino radical, [NH2] + O=[C]CNC(=O)c1cccc(S)c1; 4.418
C-C: N[C]=O + [CH2]NC(=O)c1cccc(S)c1; 3.558
C-N: [CH2]C(N)=O + [NH]C(=O)c1cccc(S)c1; 4.031
C-N: [NH]CC(N)=O + O=[C]c1cccc(S)c1; 4.164
C-C: NC(=O)CN[C]=O + Sc1c[c]ccc1; 4.437
C-S: NC(=O)CNC(=O)c1c[c]ccc1 + sulfanyl radical, [SH]; 3.812
N-H: [NH]C(=O)CNC(=O)c1cccc(S)c1 + hydrogen atom, [H]; 4.923
C-H: NC(=O)[CH]NC(=O)c1cccc(S)c1 + hydrogen atom, [H]; 3.669
N-H: NC(=O)C[N]C(=O)c1cccc(S)c1 + hydrogen atom, [H]; 4.646
C-H: NC(=O)CNC(=O)c1[c]ccc(S)c1 + hydrogen atom, [H]; 4.840
C-H: NC(=O)CNC(=O)c1c[c]cc(S)c1 + hydrogen atom, [H]; 4.905
C-H: NC(=O)CNC(=O)c1cc[c]c(S)c1 + hydrogen atom, [H]; 4.930
S-H: NC(=O)CNC(=O)c1cccc([S])c1 + hydrogen atom, [H]; 3.517
C-H: NC(=O)CNC(=O)c1[c]c(S)ccc1 + hydrogen atom, [H]; 4.835

### NC(=O)CNC(=O)c1cccc([N+](=O)[O-])c1

C-N: amino radical, [NH2] + O=[C]CNC(=O)c1cccc([N+](=O)[O-])c1; 4.386
C-C: N[C]=O + [CH2]NC(=O)c1cccc([N+](=O)[O-])c1; 3.536
C-N: [CH2]C(N)=O + [NH]C(=O)c1cccc([N+](=O)[O-])c1; 4.039
C-N: [NH]CC(N)=O + O=[C]c1cccc([N+](=O)[O-])c1; 4.191
C-C: NC(=O)CN[C]=O + O=[N+]([O-])c1c[c]ccc1; 4.423
N-H: [NH]C(=O)CNC(=O)c1cccc([N+](=O)[O-])c1 + hydrogen atom, [H]; 4.912
C-H: NC(=O)[CH]NC(=O)c1cccc([N+](=O)[O-])c1 + hydrogen atom, [H]; 3.670
N-H: NC(=O)C[N]C(=O)c1cccc([N+](=O)[O-])c1 + hydrogen atom, [H]; 4.665
C-H: NC(=O)CNC(=O)c1[c]ccc([N+](=O)[O-])c1 + hydrogen atom, [H]; 4.864
C-H: NC(=O)CNC(=O)c1c[c]cc([N+](=O)[O-])c1 + hydrogen atom, [H]; 4.909
C-H: NC(=O)CNC(=O)c1cc[c]c([N+](=O)[O-])c1 + hydrogen atom, [H]; 5.003
C-H: NC(=O)CNC(=O)c1[c]c([N+](=O)[O-])ccc1 + hydrogen atom, [H]; 4.930
C-N: NC(=O)CNC(=O)c1c[c]ccc1 + O=[N+][O-]; 3.149

### NC(=O)c1cccc(C(=O)NCBr)c1

C-N: amino radical, [NH2] + O=[C]c1cccc(C(=O)NCBr)c1; 4.279
C-C: N[C]=O + O=C(NCBr)c1c[c]ccc1; 4.383
C-C: NC(=O)c1c[c]ccc1 + O=[C]NCBr; 4.465
C-N: NC(=O)c1cccc([C]=O)c1 + [NH]CBr; 4.181
C-N: [NH]C(=O)c1cccc(C(N)=O)c1 + [CH2]Br; 4.101
C-Br: [CH2]NC(=O)c1cccc(C(N)=O)c1 + bromine atom, [Br]; 2.758
N-H: [NH]C(=O)c1cccc(C(=O)NCBr)c1 + hydrogen atom, [H]; 4.810
C-H: NC(=O)c1[c]ccc(C(=O)NCBr)c1 + hydrogen atom, [H]; 4.808
C-H: NC(=O)c1c[c]cc(C(=O)NCBr)c1 + hydrogen atom, [H]; 4.910
C-H: NC(=O)c1cc[c]c(C(=O)NCBr)c1 + hydrogen atom, [H]; 4.812
N-H: NC(=O)c1cccc(C(=O)[N]CBr)c1 + hydrogen atom, [H]; 4.650
C-H: NC(=O)c1cccc(C(=O)N[CH]Br)c1 + hydrogen atom, [H]; 4.142
C-H: NC(=O)c1[c]c(C(=O)NCBr)ccc1 + hydrogen atom, [H]; 4.893

### NC(=O)c1cccc(C(=O)NCC2CC2)c1

C-N: amino radical, [NH2] + O=[C]c1cccc(C(=O)NCC2CC2)c1; 4.272
C-C: N[C]=O + O=C(NCC1CC1)c1c[c]ccc1; 4.385
C-C: NC(=O)c1c[c]ccc1 + O=[C]NCC1CC1; 4.407
C-N: NC(=O)c1cccc([C]=O)c1 + [NH]CC1CC1; 4.210
C-N: [NH]C(=O)c1cccc(C(N)=O)c1 + [CH2]C1CC1; 4.016
C-C: [CH2]NC(=O)c1cccc(C(N)=O)c1 + [CH]1CC1; 3.994
N-H: [NH]C(=O)c1cccc(C(=O)NCC2CC2)c1 + hydrogen atom, [H]; 4.805
C-H: NC(=O)c1[c]ccc(C(=O)NCC2CC2)c1 + hydrogen atom, [H]; 4.814
C-H: NC(=O)c1c[c]cc(C(=O)NCC2CC2)c1 + hydrogen atom, [H]; 4.894
C-H: NC(=O)c1cc[c]c(C(=O)NCC2CC2)c1 + hydrogen atom, [H]; 4.813
N-H: NC(=O)c1cccc(C(=O)[N]CC2CC2)c1 + hydrogen atom, [H]; 4.631
C-H: NC(=O)c1cccc(C(=O)N[CH]C2CC2)c1 + hydrogen atom, [H]; 4.023
C-H: NC(=O)c1cccc(C(=O)NC[C]2CC2)c1 + hydrogen atom, [H]; 4.626
C-H: NC(=O)c1cccc(C(=O)NCC2[CH]C2)c1 + hydrogen atom, [H]; 4.719
C-H: NC(=O)c1[c]c(C(=O)NCC2CC2)ccc1 + hydrogen atom, [H]; 4.784

### NC(=O)c1cccc(C(=O)NCO)c1

C-N: amino radical, [NH2] + O=[C]c1cccc(C(=O)NCO)c1; 4.284
C-C: N[C]=O + O=C(NCO)c1c[c]ccc1; 4.377
C-C: NC(=O)c1c[c]ccc1 + O=[C]NCO; 4.475
C-N: NC(=O)c1cccc([C]=O)c1 + [NH]CO; 4.256
C-N: [NH]C(=O)c1cccc(C(N)=O)c1 + [CH2]O; 4.215
C-O: [CH2]NC(=O)c1cccc(C(N)=O)c1 + hydroxyl radical, [OH]; 4.010
N-H: [NH]C(=O)c1cccc(C(=O)NCO)c1 + hydrogen atom, [H]; 4.809
C-H: NC(=O)c1[c]ccc(C(=O)NCO)c1 + hydrogen atom, [H]; 4.818
C-H: NC(=O)c1c[c]cc(C(=O)NCO)c1 + hydrogen atom, [H]; 4.907
C-H: NC(=O)c1cc[c]c(C(=O)NCO)c1 + hydrogen atom, [H]; 4.835
N-H: NC(=O)c1cccc(C(=O)[N]CO)c1 + hydrogen atom, [H]; 4.697
C-H: NC(=O)c1cccc(C(=O)N[CH]O)c1 + hydrogen atom, [H]; 3.975
O-H: NC(=O)c1cccc(C(=O)NC[O])c1 + hydrogen atom, [H]; 4.687
C-H: NC(=O)c1[c]c(C(=O)NCO)ccc1 + hydrogen atom, [H]; 4.799